# Computed reaction enthalpies from bond strengths (gas phase, 298.15 K, bond dissociation enthalpies in kJ/mol, ±1.9 kJ/mol)

CCCNCCN + C -> 2 CCCN
Broken: C-N in CCCNCCN 348.0, C-H in C 438.0
Formed: C-C in CCCN 375.2, N-H in CCCN 415.7
ΔH = 786.0 - 790.9 = -4.9 kJ/mol